**Acidities (calculated, isolated molecules, 298.15 K, from a machine-learned potential, ±0.02 eV)**

**CC(=O)C1CC(C(F)(F)F)OC1=O**

ion formed	atom	deprotonation enthalpy (eV)
CC(=O)[C-]1CC(C(F)(F)F)OC1=O	C	14.350
[CH2-]C(=O)C1CC(C(F)(F)F)OC1=O	C	15.152

**N#CC1CCN(C=O)C1**

ion formed	atom	deprotonation enthalpy (eV)
N#C[C-]1CCN(C=O)C1	C	15.682

**CC(=O)OCC(=O)NCC(C)(C)C**

ion formed	atom	deprotonation enthalpy (eV)
CC(=O)OCC(=O)[N-]CC(C)(C)C	N	15.248
[CH2-]C(=O)OCC(=O)NCC(C)(C)C	C	15.441
CC(=O)O[CH-]C(=O)NCC(C)(C)C	C	15.998

**CC(C)(C)C1CC(Cl)CCC1=O**

ion formed	atom	deprotonation enthalpy (eV)
CC(C)(C)[C-]1CC(Cl)CCC1=O	C	15.501
CC(C)(C)C1CC(Cl)C[CH-]C1=O	C	15.622

**CC(=O)NCOC(=O)NCCO**

ion formed	atom	deprotonation enthalpy (eV)
CC(=O)NCOC(=O)[N-]CCO	N	14.926
CC(=O)[N-]COC(=O)NCCO	N	15.030
CC(=O)NCOC(=O)NCC[O-]	O	15.552
[CH2-]C(=O)NCOC(=O)NCCO	C	15.899